Bond dissociation enthalpies, computed (isolated molecules, 298.15 K, some bonds left out, ±0.5 kcal/mol):

CSC=NO:

bond: radicals formed | bond dissociation enthalpy (kcal/mol)
C-S: methyl radical, [CH3] + ON=C[S] | 69.2
C-S: C[S] + [CH]=NO | 81.6
N-O: CSC=[N] + hydroxyl radical, [OH] | 60.1
C-H: [CH2]SC=NO + hydrogen atom, [H] | 94.8
C-H: CS[C]=NO + hydrogen atom, [H] | 103.1
O-H: CSC=N[O] + hydrogen atom, [H] | 85.6

N#CCSC(=O)CF:

C-C: [C]#N + [CH2]SC(=O)CF | 110.6
C-S: [CH2]C#N + O=C([S])CF | 66.8
C-S: N#CC[S] + O=[C]CF | 76.5
C-C: N#CCS[C]=O + [CH2]F | 83.0
C-F: [CH2]C(=O)SCC#N + fluorine atom, [F] | 104.1
C-H: N#C[CH]SC(=O)CF + hydrogen atom, [H] | 87.8
C-H: N#CCSC(=O)[CH]F + hydrogen atom, [H] | 92.9

C=CC(O)OC=CO:

C-C: vinyl radical, [CH]=C + O[CH]OC=CO | 99.2
C-O: C=C[CH]OC=CO + hydroxyl radical, [OH] | 84.3
C-O: C=C[CH]O + [O]C=CO | 40.2
C-O: C=CC([O])O + [CH]=CO | 99.7
C-O: [CH]=COC(O)C=C + hydroxyl radical, [OH] | 110.3
C-H: [CH]=CC(O)OC=CO + hydrogen atom, [H] | 111.6
C-H: C=[C]C(O)OC=CO + hydrogen atom, [H] | 110.6
C-H: C=C[C](O)OC=CO + hydrogen atom, [H] | 84.0
O-H: C=CC([O])OC=CO + hydrogen atom, [H] | 107.3
C-H: C=CC(O)O[C]=CO + hydrogen atom, [H] | 110.9
O-H: C=CC(O)OC=C[O] + hydrogen atom, [H] | 75.2

CC(C)(C)N1C=CCC1:

C-C: methyl radical, [CH3] + C[C](C)N1C=CCC1 | 80.4
C-N: tert-butyl radical, C[C](C)C + C1=C[N]CC1 | 63.1
C-H: [CH2]C(C)(C)N1C=CCC1 + hydrogen atom, [H] | 102.0
C-H: CC(C)(C)N1[C]=CCC1 + hydrogen atom, [H] | 114.3
C-H: CC(C)(C)N1C=[C]CC1 + hydrogen atom, [H] | 116.5
C-H: CC(C)(C)N1C=C[CH]C1 + hydrogen atom, [H] | 80.5
C-H: CC(C)(C)N1[CH]CC=C1 + hydrogen atom, [H] | 89.0

CN(CS)C(=O)CCl:

C-N: methyl radical, [CH3] + O=C(CCl)[N]CS | 90.2
C-N: C[N]C(=O)CCl + [CH2]S | 85.0
C-S: [CH2]N(C)C(=O)CCl + sulfanyl radical, [SH] | 68.7
C-N: C[N]CS + O=[C]CCl | 91.4
C-C: CN([C]=O)CS + [CH2]Cl | 82.1
C-Cl: [CH2]C(=O)N(C)CS + chlorine atom, [Cl] | 78.0
C-H: [CH2]N(CS)C(=O)CCl + hydrogen atom, [H] | 94.0
C-H: CN([CH]S)C(=O)CCl + hydrogen atom, [H] | 93.4
S-H: CN(C[S])C(=O)CCl + hydrogen atom, [H] | 88.5
C-H: CN(CS)C(=O)[CH]Cl + hydrogen atom, [H] | 93.5

CP(C)(=O)CBr:

C-P: methyl radical, [CH3] + C[P](=O)CBr | 87.7
C-P: C[P](C)=O + [CH2]Br | 83.9
C-Br: [CH2]P(C)(C)=O + bromine atom, [Br] | 69.8
C-H: [CH2]P(C)(=O)CBr + hydrogen atom, [H] | 103.3
C-H: CP(C)(=O)[CH]Br + hydrogen atom, [H] | 97.7

CC(=O)C1CCN=N1:

C-C: methyl radical, [CH3] + O=[C]C1CCN=N1 | 87.1
C-C: acetyl radical, C[C]=O + [CH]1CCN=N1 | 69.1
C-H: [CH2]C(=O)C1CCN=N1 + hydrogen atom, [H] | 96.3
C-H: CC(=O)[C]1CCN=N1 + hydrogen atom, [H] | 80.8
C-H: CC(=O)C1[CH]CN=N1 + hydrogen atom, [H] | 99.5
C-H: CC(=O)C1C[CH]N=N1 + hydrogen atom, [H] | 85.3

C=CC(C)NC=CCO:

C-C: vinyl radical, [CH]=C + C[CH]NC=CCO | 91.4
C-C: C=C[CH]NC=CCO + methyl radical, [CH3] | 69.2
C-N: C=C[CH]C + [NH]C=CCO | 57.0
C-N: C=CC(C)[NH] + [CH]=CCO | 101.0
C-C: [CH]=CNC(C)C=C + [CH2]O | 99.6
C-O: [CH2]C=CNC(C)C=C + hydroxyl radical, [OH] | 77.0
C-H: [CH]=CC(C)NC=CCO + hydrogen atom, [H] | 111.4
C-H: C=[C]C(C)NC=CCO + hydrogen atom, [H] | 107.7
C-H: C=C[C](C)NC=CCO + hydrogen atom, [H] | 78.0
C-H: [CH2]C(C=C)NC=CCO + hydrogen atom, [H] | 102.8
N-H: C=CC(C)[N]C=CCO + hydrogen atom, [H] | 86.2
C-H: C=CC(C)N[C]=CCO + hydrogen atom, [H] | 107.3
C-H: C=CC(C)NC=[C]CO + hydrogen atom, [H] | 110.8
C-H: C=CC(C)NC=C[CH]O + hydrogen atom, [H] | 79.1
O-H: C=CC(C)NC=CC[O] + hydrogen atom, [H] | 103.3